**Vibrations (calculated, isolated molecules, harmonic)**

CCOc1nc(C=O)cs1, C6H7NO2S:

Vibrational wavenumbers, cm⁻¹: 60, 94, 114, 116, 212, 218, 250, 291, 328, 389, 484, 574, 590, 648, 698, 770, 818, 831, 882, 906, 1003, 1014, 1067, 1144, 1157, 1187, 1280, 1305, 1323, 1401, 1423, 1435, 1495, 1508, 1526, 1546, 1576, 1752, 2975, 3056, 3065, 3111, 3137, 3146, 3266
Zero-point energy: 330.0 kJ/mol
Entropy at 298.15 K (vibrations below 60 cm^-1 counted as 60): 414.9 J/(mol K)
Rotational constants (GHz): 2.379, 0.646, 0.512

CCOc1nc(C=O)n[nH]1, C5H7N3O2:

Vibrational wavenumbers, cm⁻¹: 59, 93, 110, 127, 220, 221, 257, 356, 383, 459, 515, 532, 710, 722, 752, 817, 842, 928, 1012, 1016, 1069, 1099, 1143, 1159, 1188, 1310, 1327, 1385, 1403, 1428, 1435, 1486, 1495, 1509, 1525, 1530, 1636, 1773, 2975, 3056, 3072, 3118, 3138, 3146, 3677
Zero-point energy: 342.2 kJ/mol
Entropy at 298.15 K (vibrations below 60 cm^-1 counted as 60): 404.2 J/(mol K)
Rotational constants (GHz): 3.132, 0.731, 0.597

CCOc1nc(CN)ccc1[C@H](O)COC1(OC)CCCC1, C16H26N2O4:

Vibrational wavenumbers, cm⁻¹: 27, 30, 33, 47, 69, 73, 79, 100, 106, 111, 123, 146, 159, 168, 205, 216, 231, 250, 256, 269, 288, 305, 312, 344, 371, 388, 390, 445, 449, 471, 488, 515, 532, 556, 588, 623, 627, 670, 675, 739, 762, 779, 797, 805, 821, 835, 846, 867, 902, 915, 923, 972, 977, 994, 1003, 1010, 1030, 1038, 1053, 1065, 1076, 1079, 1084, 1097, 1129, 1132, 1151, 1162, 1178, 1186, 1188, 1189, 1214, 1217, 1236, 1251, 1253, 1259, 1273, 1282, 1287, 1294, 1297, 1301, 1307, 1334, 1340, 1352, 1368, 1374, 1391, 1404, 1427, 1438, 1453, 1458, 1474, 1480, 1490, 1496, 1496, 1503, 1504, 1507, 1514, 1519, 1521, 1528, 1532, 1638, 1647, 1650, 2979, 3024, 3038, 3049, 3051, 3058, 3063, 3068, 3071, 3078, 3088, 3091, 3102, 3103, 3105, 3115, 3122, 3131, 3132, 3135, 3143, 3181, 3206, 3499, 3588, 3789
Zero-point energy: 1093.6 kJ/mol
Entropy at 298.15 K (vibrations below 60 cm^-1 counted as 60): 665.0 J/(mol K)
Rotational constants (GHz): 0.360, 0.226, 0.189